Isomers, calculated (gas phase, 298.15 K):

C15H15F (±0.03 eV)

| isomer | relative enthalpy (eV) |
| --- | --- |
| CC(C)c1cccc(-c2ccc(F)cc2)c1 | 0.000 |
| FCc1cccc(CCc2ccccc2)c1 | 0.243 |
| Cc1ccc(-c2cccc(CCF)c2)cc1 | 0.026 |
| Cc1cccc(CCc2ccccc2)c1F | 0.029 |
| CC(C)c1ccc(-c2ccc(F)cc2)cc1 | 0.006 |
| FC(Cc1ccccc1)Cc1ccccc1 | 0.104 |
| CCc1cccc(Cc2ccc(F)cc2)c1 | 0.130 |

C4H8ClN (±0.013 eV)

| isomer | relative enthalpy (eV) |
| --- | --- |
| N/C=C\CCCl | 0.102 |
| C/C(=C\N)CCl | 0.000 |

C13H16N6O (±0.04 eV)

| isomer | relative enthalpy (eV) |
| --- | --- |
| CC(C)(C)c1cc(C(=O)c2ncncc2NN)ncn1 | 2.349 |
| O=C(N[C@H]1CCCCCN1)c1cc2nnccc2nn1 | 3.086 |
| CC(=O)N[C@H]1CC[C@@H](/N=C/c2n[nH]c3cnncc23)C1 | 2.592 |
| O=C(c1ncn[nH]1)N1Cc2nc[nH]c2[C@H]2CCCC[C@H]21 | 0.756 |
| O=C(Nc1ncc2nccnc2n1)NC1CCCCC1 | 0.000 |
| NCc1nncn1CC/C=N/c1cccc(/C=N/O)c1 | 3.805 |